Computed enthalpies of isomers (gas phase, 298.15 K, ±0.3 kcal/mol):

**C18H23N2OP**

isomer: relative enthalpy (kcal/mol)
CCc1cc2cncnc2cc1C(=O)[C@@H]1CCC[C@@H]1P(C)C: 0.0
CCc1cc2cncnc2cc1C(=O)[C@@H]1CCC[C@H]1P(C)C: 0.0

**C8H19BN2O2**

CN(C)[C@@H]1CCNCC[C@@H]1B(O)O: 6.3
CN(C)[C@@H]1CCNCC[C@H]1B(O)O: 0.0